Computed bonds broken and formed (gas phase, 298.15 K, bond dissociation enthalpies in kcal/mol, from a machine-learned potential, ±0.6 kcal/mol):

CSc1cc(C#N)nc(CN)n1 + hydrogen chloride, Cl -> NCCl + CSc1cc(C#N)ncn1
Broken: C-C in CSc1cc(C#N)nc(CN)n1 96.1, Cl-H in hydrogen chloride, Cl 103.0
Formed: C-Cl in NCCl 81.9, C-H in CSc1cc(C#N)ncn1 109.3
ΔH = 199.1 - 191.2 = 7.9 kcal/mol

CSc1cc(C(C)=O)nc(C2CC2)n1 + chloromethane, CCl -> dimethyl sulfide, CSC + CC(=O)c1cc(Cl)nc(C2CC2)n1
Broken: S-C in CSc1cc(C(C)=O)nc(C2CC2)n1 85.2, C-Cl in chloromethane, CCl 83.6
Formed: S-C in dimethyl sulfide, CSC 72.8, C-Cl in CC(=O)c1cc(Cl)nc(C2CC2)n1 92.2
ΔH = 168.8 - 165.0 = 3.8 kcal/mol